# Reaction energies (calculated, gas phase, 298.15 K, machine-learned potential, ±0.03 eV)

| reaction | type | heat of reaction (eV) | ΔG (eV) | log10 K |
| --- | --- | --- | --- | --- |
| C=CC(F)CC(C=C)NC(C)=O + water, O ⇌ C=CC(F)CC(CCO)NC(C)=O | addition of water to the C=C bond | -0.418 | 0.075 | -1.3 |
| C=CC(F)CC(C=C)c1ccc(Cl)cc1 + nitric acid, O[N+](=O)[O-] ⇌ C=CC(F)CC(C=C)c1ccc(Cl)c([N+](=O)[O-])c1 + water, O | nitration of the aromatic ring with nitric acid | -1.025 | -0.958 | 16.2 |
| C=CC(N)CC(C=C)CC#N + hydrogen, [H][H] ⇌ C=CC(N)CC(CC)CC#N | hydrogenation of the C=C bond | -1.271 | -0.878 | 14.8 |
| C=CC(N)CC(C=C)c1ccco1 + hydrogen chloride, Cl ⇌ C=CC(CC(N)CCCl)c1ccco1 | addition of hydrogen chloride to the C=C bond | -0.632 | -0.183 | 3.1 |
| C=CC(N)CC(C=C)c1ccncc1 + hydrogen bromide, Br ⇌ C=CC(N)CC(c1ccncc1)C(C)Br | addition of hydrogen bromide to the C=C bond | -0.832 | -0.346 | 5.8 |
| C=CC(O)CC(C=C)CC(C)=O + methanol, CO ⇌ C=CC(O)CC(C=C)CC(C)(O)OC | addition of methanol to the carbonyl group | -0.230 | 0.383 | -6.5 |